Calculated enthalpies of homolysis of CC(C)(CC#CCO)n1nnc(Br)n1 (gas phase, 298.15 K, from a machine-learned potential, ±0.03 eV)

| bond | radicals formed | enthalpy of homolysis (eV) |
| --- | --- | --- |
| C-C | [CH2]C(C)(C)n1nnc(Br)n1 + [C]#CCO | 5.554 |
| C-C | [C]#CCC(C)(C)n1nnc(Br)n1 + [CH2]O | 5.251 |
| O-H | CC(C)(CC#CC[O])n1nnc(Br)n1 + [H] (hydrogen atom) | 4.638 |
| C-H | [CH2]C(C)(CC#CCO)n1nnc(Br)n1 + [H] (hydrogen atom) | 4.508 |
| C-N | C[C](C)CC#CCO + BrC1=N[N]N=N1 | 4.351 |
| C-H | CC(C)([CH]C#CCO)n1nnc(Br)n1 + [H] (hydrogen atom) | 3.969 |
| C-C | [CH3] (methyl radical) + C[C](CC#CCO)n1nnc(Br)n1 | 3.751 |
| C-Br | CC(C)(CC#CCO)n1n[c]nn1 + [Br] (bromine atom) | 3.734 |
| C-H | CC(C)(CC#C[CH]O)n1nnc(Br)n1 + [H] (hydrogen atom) | 3.604 |
| C-O | [CH2]C#CCC(C)(C)n1nnc(Br)n1 + [OH] (hydroxyl radical) | 3.546 |
| C-C | C[C](C)n1nnc(Br)n1 + [CH2]C#CCO | 3.142 |